Geometry, computed (gas phase, Å, at the energy minimum)

23
C7H13ClO2
H 1.69 -0.81 2.08
H 2.42 0.22 -0.04
C -1.81 0.32 -0.90
Cl 3.28 -2.46 0.26
C -2.44 0.43 -2.26
H 1.17 2.27 0.01
H 0.87 -0.13 -0.77
C 0.83 1.47 0.67
H 1.33 -3.15 1.34
C -0.68 1.56 0.78
H -3.42 0.89 -2.15
O -1.29 1.50 -0.52
C 1.53 -2.36 0.62
C 1.35 0.13 0.17
O -1.79 -0.68 -0.23
H 1.00 -2.58 -0.30
H 0.08 -1.08 1.43
H -2.56 -0.56 -2.68
H -0.98 2.53 1.18
H -1.10 0.77 1.40
H -1.84 1.05 -2.91
C 1.14 -1.01 1.17
H 1.24 1.68 1.66
SMILES: CC(=O)OCCCCCCl

22
C6H11F3O2
O 1.30 0.75 1.11
H 1.92 -0.68 -0.97
H -0.81 1.68 1.97
C -1.09 -1.99 0.33
H -2.05 0.46 1.60
H -1.98 -1.38 0.19
F 0.13 1.54 -2.53
H -0.23 -0.93 2.01
F 2.05 0.70 -2.99
H 1.60 1.55 0.66
C 0.03 -1.19 0.98
H -1.35 -2.84 0.95
H -2.16 2.08 0.88
H 0.31 -0.82 -1.68
H -0.80 -2.38 -0.64
C 0.37 0.11 0.27
C 1.23 1.04 -1.98
F 1.84 2.04 -1.32
C -1.48 1.30 1.20
H 0.95 -1.78 1.05
C 0.97 -0.17 -1.11
O -0.75 0.92 0.04
SMILES: CC[C@@](O)(CC(F)(F)F)OC

19
C8H6BrNO3
H 0.51 3.24 -0.73
H 0.57 -2.59 0.38
C -0.28 -0.58 -0.75
C 0.28 2.18 -0.73
C 0.49 1.41 0.39
O -1.53 -2.30 -1.76
H 0.90 1.87 1.28
Br -0.55 2.60 -3.41
C 0.23 0.03 0.41
N 0.20 -0.07 2.81
C -0.68 -2.03 -0.96
H 0.38 -0.55 3.68
H -0.96 -0.25 -2.75
C 0.54 -0.70 1.67
O 1.13 -1.78 1.69
C -0.53 0.22 -1.88
O -0.05 -2.97 -0.28
H -0.41 0.72 2.81
C -0.24 1.57 -1.87
SMILES: NC(=O)c1ccc(Br)cc1C(=O)O

21
C9H9FOS
C -0.88 -1.43 0.68
C -1.31 -2.23 2.81
H -1.03 -1.31 -0.39
F 1.45 2.81 -2.12
O -0.59 -0.60 -2.57
H 2.31 1.23 -0.36
H -2.64 -2.66 1.16
C 0.28 0.19 -2.29
C 1.38 0.73 -0.15
H -1.78 -2.72 3.65
H 2.24 -0.21 1.48
C 0.21 -0.91 1.35
H -0.55 2.79 -2.13
C 0.27 2.54 -1.45
H 1.17 0.31 -2.92
H -0.73 0.88 -0.55
S 0.15 -1.37 3.02
C 0.23 1.07 -1.05
C -1.74 -2.18 1.51
H 0.23 3.18 -0.57
C 1.34 -0.12 0.89
SMILES: O=C[C@@H](/C=C\c1cccs1)CF